## Conformers, computed (gas phase, atoms numbered as in the SMILES, hydrogens last, from a machine-learned potential, ±0.1 kcal/mol)

### C[Si](C)(C)[C@H]1CCC[C@@H](NCc2ncn[nH]2)C1

| conformer | shape | ΔE (kcal/mol) |
| --- | --- | --- |
| 1 | C1-Si2-C5-C6 176°; C8-C9-N10-C11 -170°; C9-N10-C11-C12 79°; N10-C11-C12-N13 -155°; Si2 on C5 equatorial; N10 on C9 equatorial | 0.00 |
| 2 | C1-Si2-C5-C6 58°; C8-C9-N10-C11 -70°; C9-N10-C11-C12 -79°; N10-C11-C12-N13 155°; Si2 on C5 equatorial; N10 on C9 equatorial | 0.03 |
| 3 | C1-Si2-C5-C6 -58°; C8-C9-N10-C11 -78°; C9-N10-C11-C12 171°; N10-C11-C12-N13 157°; Si2 on C5 equatorial; N10 on C9 equatorial | 0.34 |
| 4 | C1-Si2-C5-C6 -63°; C8-C9-N10-C11 -164°; C9-N10-C11-C12 57°; N10-C11-C12-N13 55°; Si2 on C5 equatorial; N10 on C9 equatorial | 1.38 |
| 5 | C1-Si2-C5-C6 -65°; C8-C9-N10-C11 -75°; C9-N10-C11-C12 -59°; N10-C11-C12-N13 -55°; Si2 on C5 equatorial; N10 on C9 equatorial | 1.51 |

### C[Si](C)(C)[C@H]1CCC[C@@H](NS(=O)(=O)c2ccc(/C=N/O)nn2)C1

| conformer | shape | ΔE (kcal/mol) |
| --- | --- | --- |
| 1 | C1-Si2-C5-C6 -61°; C8-C9-N10-S11 -68°; C9-N10-S11-O12 -34°; N10-S11-C14-C15 -142°; C16-C17-C18-N19 0°; Si2 on C5 equatorial; N10 on C9 equatorial | 0.00 |
| 2 | C1-Si2-C5-C6 175°; C8-C9-N10-S11 -123°; C9-N10-S11-O12 42°; N10-S11-C14-C15 -123°; C16-C17-C18-N19 0°; Si2 on C5 equatorial; N10 on C9 equatorial | 0.04 |
| 3 | C1-Si2-C5-C6 -65°; C8-C9-N10-S11 -129°; C9-N10-S11-O12 -36°; N10-S11-C14-C15 139°; C16-C17-C18-N19 -1°; Si2 on C5 equatorial; N10 on C9 equatorial | 0.26 |
| 4 | C1-Si2-C5-C6 180°; C8-C9-N10-S11 61°; C9-N10-S11-O12 142°; N10-S11-C14-C15 -116°; C16-C17-C18-N19 1°; Si2 on C5 equatorial; N10 on C9 equatorial | 3.56 |
| 5 | C1-Si2-C5-C6 173°; C8-C9-N10-S11 -141°; C9-N10-S11-O12 178°; N10-S11-C14-C15 -148°; C16-C17-C18-N19 -180°; Si2 on C5 equatorial; N10 on C9 equatorial | 3.96 |